Geometry and vibrations, calculated (isolated molecules, Å, at the energy minimum)

CCO[C@@H]1C[C@H](NP(C)C)[C@@H](C(=O)Oc2snnc2S)S1, C11H18N3O3PS3

Frequencies (harmonic, cm-1): 15, 19, 24, 38, 40, 57, 79, 83, 92, 107, 120, 146, 155, 169, 189, 190, 194, 205, 238, 246, 251, 264, 273, 308, 330, 346, 367, 392, 399, 438, 452, 485, 543, 564, 608, 622, 633, 671, 680, 689, 712, 719, 754, 772, 802, 817, 827, 829, 852, 878, 880, 898, 927, 931, 955, 966, 983, 999, 1021, 1035, 1092, 1120, 1124, 1152, 1173, 1183, 1190, 1223, 1227, 1257, 1273, 1299, 1310, 1312, 1314, 1314, 1328, 1354, 1362, 1368, 1408, 1443, 1458, 1460, 1462, 1473, 1478, 1483, 1494, 1509, 1530, 1545, 1802, 2712, 3000, 3019, 3024, 3040, 3045, 3050, 3071, 3083, 3106, 3111, 3121, 3123, 3130, 3131, 3134, 3136, 3502
Zero-point energy: 184.9 kcal/mol
Entropy at 298.15 K (vibrations below 60 cm^-1 counted as 60): 692.4 J/(mol K)
Rotational constants (GHz): 0.388, 0.103, 0.096

39
CCO[C@@H]1C[C@H](NP(C)C)[C@@H](C(=O)Oc2snnc2S)S1 C11H18N3O3PS3
C -1.217 4.104 1.345
C -1.788 2.961 0.543
O -1.227 1.752 1.036
C -1.693 0.613 0.363
C -1.187 -0.628 1.073
C 0.253 -0.870 0.613
N 1.223 0.081 1.125
P 1.966 -0.245 2.628
C 1.053 0.833 3.805
C 3.454 0.803 2.441
C 0.211 -0.784 -0.918
C -0.226 -2.069 -1.558
O -0.773 -2.995 -1.026
O 0.066 -2.055 -2.890
C -0.344 -3.108 -3.649
S -1.170 -4.525 -3.187
N -1.181 -5.093 -4.756
N -0.606 -4.285 -5.587
C -0.121 -3.155 -5.000
S 0.695 -1.916 -5.926
S -1.038 0.487 -1.353
H -1.647 5.046 1.010
H -1.439 3.976 2.402
H -0.137 4.155 1.219
H -1.544 3.068 -0.519
H -2.878 2.915 0.640
H -2.782 0.646 0.283
H -1.803 -1.480 0.784
H -1.249 -0.491 2.151
H 0.577 -1.869 0.906
H 0.904 1.035 0.999
H 1.589 0.864 4.755
H 0.953 1.851 3.421
H 0.059 0.431 3.993
H 3.984 0.851 3.392
H 4.114 0.365 1.696
H 3.191 1.817 2.133
H 1.176 -0.484 -1.320
H 0.581 -2.601 -7.069

CCO[C@@H]1C[C@H](NP(C)C)[C@H](C(=O)Oc2snnc2S)S1, C11H18N3O3PS3

Frequencies (harmonic, cm-1): 14, 27, 31, 34, 38, 63, 69, 96, 108, 124, 133, 154, 165, 176, 192, 197, 202, 214, 233, 251, 254, 273, 279, 314, 344, 357, 376, 392, 416, 434, 444, 491, 541, 552, 569, 615, 641, 653, 677, 690, 715, 734, 760, 772, 783, 820, 827, 828, 860, 868, 876, 917, 919, 929, 946, 957, 970, 988, 1005, 1020, 1070, 1114, 1139, 1159, 1189, 1210, 1221, 1226, 1249, 1259, 1281, 1292, 1304, 1308, 1313, 1315, 1328, 1335, 1351, 1358, 1407, 1439, 1459, 1462, 1465, 1470, 1475, 1484, 1495, 1508, 1531, 1546, 1796, 2710, 3002, 3017, 3019, 3039, 3048, 3053, 3063, 3080, 3102, 3105, 3108, 3120, 3121, 3128, 3129, 3134, 3510
Zero-point energy: 185.0 kcal/mol
Entropy at 298.15 K (vibrations below 60 cm^-1 counted as 60): 682.1 J/(mol K)
Rotational constants (GHz): 0.275, 0.192, 0.168

39
CCO[C@@H]1C[C@H](NP(C)C)[C@H](C(=O)Oc2snnc2S)S1 C11H18N3O3PS3
C -1.386 2.746 -1.745
C -1.474 1.365 -2.343
O -1.706 0.441 -1.285
C -1.918 -0.876 -1.720
C -2.217 -1.740 -0.509
C -0.889 -1.998 0.203
N -0.393 -0.867 0.957
P -0.507 -0.848 2.655
C -1.888 0.326 2.965
C 0.880 0.286 3.024
C 0.113 -2.409 -0.927
C 1.496 -2.025 -0.479
O 2.201 -2.717 0.202
O 1.865 -0.781 -0.886
C 2.994 -0.254 -0.351
S 4.143 -0.955 0.693
N 5.036 0.456 0.747
N 4.520 1.404 0.032
C 3.371 1.040 -0.601
S 2.484 2.154 -1.620
S -0.454 -1.662 -2.484
H -0.565 2.797 -1.032
H -1.202 3.479 -2.529
H -2.312 3.004 -1.236
H -2.297 1.297 -3.063
H -0.547 1.096 -2.857
H -2.708 -0.900 -2.475
H -2.645 -2.681 -0.852
H -2.925 -1.242 0.153
H -0.972 -2.835 0.895
H -0.520 0.010 0.464
H -1.757 1.258 2.411
H -1.940 0.554 4.031
H -2.833 -0.131 2.672
H 1.824 -0.216 2.821
H 0.853 0.561 4.079
H 0.824 1.197 2.423
H 0.115 -3.491 -1.042
H 3.337 3.158 -1.390

CCO[C@@H]1C[C@@](N[Si](C)(C)C)(OCC)C[C@H](Cl)S1, C12H26ClNO2SSi

Frequencies (harmonic, cm-1): 34, 45, 49, 52, 61, 67, 71, 92, 107, 141, 149, 158, 161, 167, 169, 182, 193, 218, 226, 234, 249, 253, 266, 282, 291, 299, 340, 349, 357, 383, 435, 450, 464, 550, 599, 623, 632, 673, 678, 695, 703, 724, 755, 774, 791, 814, 823, 827, 835, 861, 867, 894, 907, 912, 942, 975, 1048, 1070, 1085, 1110, 1117, 1133, 1139, 1154, 1172, 1183, 1189, 1190, 1220, 1245, 1250, 1290, 1292, 1294, 1298, 1308, 1308, 1322, 1347, 1366, 1394, 1401, 1411, 1426, 1443, 1446, 1453, 1457, 1461, 1467, 1468, 1473, 1478, 1485, 1492, 1493, 1509, 1509, 1533, 1535, 2994, 3004, 3026, 3026, 3028, 3040, 3041, 3045, 3046, 3051, 3052, 3055, 3101, 3106, 3107, 3109, 3111, 3115, 3116, 3118, 3121, 3126, 3131, 3132, 3137, 3587
Zero-point energy: 234.2 kcal/mol
Entropy at 298.15 K (vibrations below 60 cm^-1 counted as 60): 688.2 J/(mol K)
Rotational constants (GHz): 0.335, 0.216, 0.168

44
CCO[C@@H]1C[C@@](N[Si](C)(C)C)(OCC)C[C@H](Cl)S1 C12H26ClNO2SSi
C 1.909 -4.654 2.012
C 2.179 -3.173 1.940
O 1.506 -2.664 0.794
C 1.580 -1.276 0.668
C 0.536 -0.845 -0.338
C 0.482 0.664 -0.554
N -0.546 0.997 -1.496
Si -2.207 0.487 -1.530
C -2.986 0.560 0.164
C -3.037 1.698 -2.680
C -2.397 -1.239 -2.213
O 0.226 1.177 0.768
C 0.040 2.576 0.878
C -0.440 2.860 2.281
C 1.816 1.205 -1.077
C 2.955 0.944 -0.115
Cl 4.456 1.677 -0.741
S 3.275 -0.823 0.100
H 0.840 -4.843 2.086
H 2.400 -5.083 2.884
H 2.287 -5.152 1.121
H 3.250 -2.972 1.863
H 1.804 -2.659 2.832
H 1.409 -0.789 1.631
H 0.729 -1.340 -1.289
H -0.433 -1.176 0.038
H -0.334 1.821 -2.037
H -4.023 0.221 0.124
H -2.452 -0.068 0.878
H -2.978 1.579 0.554
H -2.984 2.717 -2.293
H -4.091 1.446 -2.803
H -2.579 1.685 -3.670
H -1.916 -1.324 -3.188
H -1.965 -1.997 -1.560
H -3.455 -1.477 -2.339
H 0.979 3.107 0.685
H -0.695 2.914 0.142
H -1.385 2.353 2.467
H -0.582 3.931 2.422
H 0.288 2.510 3.011
H 2.041 0.735 -2.033
H 1.730 2.282 -1.242
H 2.771 1.405 0.852

CCO[C@@H]1C[C@@H](Nc2nc(C#N)c(C)s2)C[C@@H]2CCOC[C@@H]21, C16H23N3O2S

Frequencies (harmonic, cm-1): 20, 27, 43, 57, 73, 99, 107, 111, 126, 135, 142, 168, 170, 205, 211, 258, 262, 274, 313, 319, 327, 337, 349, 380, 408, 425, 441, 454, 482, 495, 518, 526, 543, 592, 611, 616, 639, 675, 695, 710, 817, 825, 826, 845, 872, 882, 910, 916, 940, 952, 974, 992, 1022, 1042, 1051, 1060, 1062, 1075, 1084, 1105, 1138, 1148, 1160, 1170, 1176, 1182, 1188, 1196, 1205, 1231, 1242, 1258, 1274, 1296, 1307, 1323, 1326, 1337, 1342, 1346, 1361, 1370, 1381, 1385, 1388, 1402, 1411, 1415, 1421, 1425, 1439, 1444, 1481, 1486, 1489, 1492, 1495, 1501, 1507, 1509, 1514, 1519, 1534, 1580, 1605, 2281, 2972, 2985, 2986, 2997, 3007, 3020, 3027, 3032, 3036, 3044, 3045, 3050, 3061, 3081, 3090, 3107, 3113, 3122, 3124, 3130, 3136, 3136, 3626
Zero-point energy: 239.0 kcal/mol
Entropy at 298.15 K (vibrations below 60 cm^-1 counted as 60): 639.7 J/(mol K)
Rotational constants (GHz): 0.428, 0.130, 0.114

45
CCO[C@@H]1C[C@@H](Nc2nc(C#N)c(C)s2)C[C@@H]2CCOC[C@@H]21 C16H23N3O2S
C 3.361 0.261 -3.397
C 2.854 0.536 -2.002
O 1.442 0.459 -2.028
C 0.841 0.515 -0.746
C -0.600 0.071 -0.928
C -1.382 0.113 0.381
N -0.861 -0.875 1.330
C -1.218 -2.182 1.209
N -1.854 -2.675 0.189
C -2.016 -4.037 0.368
C -2.698 -4.804 -0.628
N -3.246 -5.462 -1.407
C -1.521 -4.595 1.508
C -1.565 -6.016 1.952
S -0.777 -3.343 2.443
C -1.292 1.498 1.009
C 0.152 1.967 1.205
C 0.220 3.390 1.764
C -0.109 4.426 0.702
O 0.729 4.291 -0.429
C 0.556 3.027 -1.047
C 0.957 1.899 -0.102
H 4.448 0.316 -3.423
H 3.051 -0.729 -3.725
H 2.960 0.995 -4.094
H 3.183 1.526 -1.668
H 3.247 -0.202 -1.292
H 1.345 -0.204 -0.086
H -1.093 0.724 -1.651
H -0.618 -0.936 -1.340
H -2.425 -0.133 0.172
H -0.686 -0.554 2.267
H -2.077 -6.612 1.199
H -2.100 -6.119 2.895
H -0.562 -6.419 2.086
H -1.829 2.188 0.358
H -1.816 1.508 1.969
H 0.632 1.297 1.925
H -0.462 3.502 2.610
H 1.232 3.584 2.127
H -1.159 4.348 0.391
H 0.052 5.432 1.083
H 1.186 3.024 -1.932
H -0.484 2.921 -1.378
H 2.005 2.079 0.158

CCO[C@@H]1C[C@@H](Nc2nc(C#N)c(C)s2)C[C@@H]2CCOC[C@H]21, C16H23N3O2S

Frequencies (harmonic, cm-1): 19, 28, 37, 42, 69, 84, 94, 107, 127, 135, 148, 157, 178, 197, 241, 253, 262, 287, 313, 318, 327, 337, 351, 369, 411, 423, 441, 443, 477, 488, 494, 521, 525, 548, 593, 616, 619, 675, 696, 728, 819, 823, 825, 861, 873, 894, 914, 923, 939, 946, 976, 1018, 1022, 1050, 1057, 1062, 1067, 1105, 1114, 1125, 1138, 1141, 1155, 1168, 1175, 1186, 1192, 1204, 1206, 1222, 1233, 1254, 1279, 1291, 1304, 1310, 1324, 1329, 1341, 1345, 1360, 1376, 1377, 1384, 1396, 1400, 1404, 1411, 1415, 1425, 1425, 1446, 1480, 1487, 1489, 1492, 1495, 1498, 1502, 1509, 1511, 1516, 1534, 1580, 1604, 2280, 2955, 2967, 2969, 2975, 2989, 3017, 3019, 3027, 3032, 3039, 3044, 3049, 3049, 3070, 3076, 3107, 3112, 3119, 3129, 3135, 3135, 3138, 3623
Zero-point energy: 238.7 kcal/mol
Entropy at 298.15 K (vibrations below 60 cm^-1 counted as 60): 643.0 J/(mol K)
Rotational constants (GHz): 0.410, 0.136, 0.115

45
CCO[C@@H]1C[C@@H](Nc2nc(C#N)c(C)s2)C[C@@H]2CCOC[C@H]21 C16H23N3O2S
C -0.712 -4.524 -0.610
C -0.724 -3.059 -0.249
O 0.560 -2.529 -0.524
C 0.692 -1.156 -0.199
C 0.070 -0.270 -1.272
C 0.287 1.217 -0.999
N -0.459 1.642 0.191
C -1.795 1.877 0.098
N -2.527 1.553 -0.925
C -3.843 1.896 -0.674
C -4.840 1.634 -1.665
N -5.679 1.440 -2.440
C -4.133 2.482 0.521
C -5.446 2.960 1.038
S -2.665 2.614 1.428
C 1.766 1.514 -0.783
C 2.385 0.621 0.285
C 3.872 0.885 0.485
C 4.439 -0.085 1.508
O 4.218 -1.430 1.130
C 2.837 -1.720 1.010
C 2.173 -0.856 -0.052
H 0.055 -5.048 -0.044
H -0.506 -4.650 -1.671
H -1.679 -4.974 -0.388
H -1.491 -2.531 -0.823
H -0.953 -2.922 0.815
H 0.195 -0.967 0.764
H -0.997 -0.460 -1.372
H 0.540 -0.518 -2.228
H -0.086 1.785 -1.855
H 0.040 2.214 0.851
H -5.427 4.032 1.230
H -6.219 2.757 0.300
H -5.713 2.454 1.965
H 2.285 1.345 -1.730
H 1.905 2.570 -0.531
H 1.883 0.810 1.244
H 4.397 0.751 -0.464
H 4.042 1.912 0.817
H 3.978 0.100 2.488
H 5.516 0.030 1.610
H 2.760 -2.772 0.755
H 2.339 -1.556 1.977
H 2.659 -1.069 -1.011